**Electron affinities of radicals (computed, gas phase, 298.15 K, machine-learned potential, ±0.5 kcal/mol)**

| radical | anion | electron affinity (kcal/mol) |
| --- | --- | --- |
| NC1CCN(C(=O)[CH]O)CC1 | NC1CCN(C(=O)[CH-]O)CC1 | 27.8 |
| [NH]C1CCN(C(=O)CO)CC1 | [NH-]C1CCN(C(=O)CO)CC1 | 34.2 |
| [CH2]C(=O)NCC=CCC(C)(C)C | [CH2-]C(=O)NCC=CCC(C)(C)C | 39.2 |
| C=CCc1ccc([CH]C(C)=O)s1 | C=CCc1ccc([CH-]C(C)=O)s1 | 41.5 |
| [CH2]C(=O)Cc1ccc(CC=C)s1 | C=CCc1ccc(CC([CH2-])=O)s1 | 47.7 |
| NC1CCN(C(=O)C[O])CC1 | NC1CCN(C(=O)C[O-])CC1 | 55.0 |
| O=CC1CCCC([S])N1 | O=CC1CCCC([S-])N1 | 57.3 |
| CC(=O)[N]CC=CCC(C)(C)C | CC(=O)[N-]CC=CCC(C)(C)C | 64.8 |
| C=CC(=C)C([O])=O | C=CC(=C)C(=O)[O-] | 81.5 |
| O=C(O)c1c(N=CC2=CN=C[N]2)cc(Cl)cc1C(F)(F)F | O=C(O)c1c(N=Cc2cnc[n-]2)cc(Cl)cc1C(F)(F)F | 91.4 |
| [O]C(=O)c1c(N=Cc2cnc[nH]2)cc(Cl)cc1C(F)(F)F | O=C([O-])c1c(N=Cc2cnc[nH]2)cc(Cl)cc1C(F)(F)F | 104.3 |